Computed heats of reaction (gas phase, 298.15 K, ±0.6 kcal/mol)

reaction: type, ΔH (kcal/mol), Gibbs energy of reaction (kcal/mol)
- C=CC(C=O)SC#N + OO ⇌ C=CC(SC#N)C(=O)O + O: oxidation of the C(=O)-H group with hydrogen peroxide, -88.0, -86.4
- C=CC(C=O)SC#N + [H][H] ⇌ C=CC(CO)SC#N: hydrogenation of the C=O bond, -21.8, -12.7
- C=CC(CC#N)SC#N + Cl ⇌ N#CCC(CCCl)SC#N: addition of hydrogen chloride to the C=C bond, -16.5, -5.2
- C=CC(CC#N)SC#N + Br ⇌ CC(Br)C(CC#N)SC#N: addition of hydrogen bromide to the C=C bond, -18.8, -7.4
- C=CC(CC)SC#N + ClCl ⇌ C=CC(Cl)(CC)SC#N + Cl: chlorination of a saturated carbon, -27.0, -25.8
- C=CC(CC)SC#N + C ⇌ C=C + CCC(C)SC#N: exchange of groups with methane, 4.1, 3.6